# Conformers of CC(C)[C@@H]1C[C@@H](Sc2cncc3c2CCCC3)C1, computed (isolated molecules, atoms numbered as in the SMILES, hydrogens last, ±0.1 kcal/mol)

| conformer | shape | relative energy (kcal/mol) |
| --- | --- | --- |
| 1 | C1-C2-C4-C5 171°; C5-C6-S7-C8 -72°; C6-S7-C8-C9 -4° | 0.00 |
| 2 | C1-C2-C4-C5 171°; C5-C6-S7-C8 161°; C6-S7-C8-C9 -105° | 0.88 |
| 3 | C1-C2-C4-C5 -66°; C5-C6-S7-C8 163°; C6-S7-C8-C9 69° | 1.10 |
| 4 | C1-C2-C4-C5 171°; C5-C6-S7-C8 61°; C6-S7-C8-C9 -83° | 1.77 |
| 5 | C1-C2-C4-C5 169°; C5-C6-S7-C8 166°; C6-S7-C8-C9 -103° | 1.85 |